Computed geometry and vibrations (gas phase, Å, at the energy minimum):

CC(=O)N[C@H](O)C(=O)OCOC(C)=O, C7H11NO6

Frequencies (harmonic, cm-1): 12, 36, 39, 50, 54, 81, 91, 103, 124, 148, 208, 254, 284, 321, 351, 398, 450, 487, 502, 533, 558, 605, 620, 648, 679, 729, 808, 846, 952, 989, 1013, 1022, 1025, 1064, 1074, 1102, 1141, 1165, 1172, 1232, 1248, 1271, 1311, 1318, 1388, 1405, 1410, 1440, 1462, 1480, 1483, 1487, 1500, 1514, 1562, 1727, 1793, 1836, 3046, 3061, 3069, 3109, 3142, 3145, 3160, 3182, 3187, 3625, 3745
Zero-point energy: 121.6 kcal/mol
Entropy at 298.15 K (vibrations below 60 cm^-1 counted as 60): 536.9 J/(mol K)
Rotational constants (GHz): 1.962, 0.261, 0.244

25
CC(=O)N[C@H](O)C(=O)OCOC(C)=O
C 4.229 -0.360 -2.539
C 2.851 0.194 -2.303
O 2.418 1.165 -2.908
N 2.102 -0.430 -1.362
C 0.814 0.116 -1.033
O 0.875 1.429 -0.554
C 0.216 -0.748 0.066
O 0.790 -1.671 0.588
O -1.020 -0.366 0.361
C -1.630 -1.111 1.420
O -2.908 -0.579 1.583
C -2.979 0.533 2.380
C -4.380 1.052 2.420
O -2.032 0.985 2.954
H 4.954 0.327 -2.107
H 4.407 -0.406 -3.609
H 4.365 -1.345 -2.099
H 2.480 -1.141 -0.758
H 0.172 0.066 -1.917
H 1.223 1.944 -1.293
H -1.745 -2.147 1.119
H -1.032 -1.010 2.319
H -4.415 1.944 3.034
H -5.040 0.288 2.828
H -4.714 1.273 1.409

C=CC=[N+]=[N-], C3H4N2

Frequencies (harmonic, cm-1): 127, 186, 397, 491, 510, 581, 665, 874, 933, 1000, 1178, 1200, 1314, 1362, 1480, 1661, 2125, 3158, 3170, 3238, 3256
Zero-point energy: 41.3 kcal/mol
Entropy at 298.15 K (vibrations below 60 cm^-1 counted as 60): 302.1 J/(mol K)
Rotational constants (GHz): 38.643, 2.580, 2.418

9
C=CC=[N+]=[N-]
C 0.513 -0.208 1.544
C 0.501 0.032 0.225
C -0.688 0.014 -0.590
N -0.602 0.250 -1.869
N -0.516 0.458 -2.985
H -0.394 -0.438 2.085
H 1.436 -0.178 2.099
H 1.428 0.258 -0.287
H -1.679 -0.189 -0.221